Computed bonds broken and formed (gas phase, 298.15 K, bond dissociation enthalpies in kcal/mol, from a machine-learned potential, ±0.5 kcal/mol):

ClC=Cc1ccncc1 + chlorine (ClCl) → ClC=Cc1ccncc1Cl + hydrogen chloride (Cl)
Broken: C-H in ClC=Cc1ccncc1 112.5, Cl-Cl in chlorine (ClCl) 57.8
Formed: C-Cl in ClC=Cc1ccncc1Cl 95.4, H-Cl in hydrogen chloride (Cl) 103.0
ΔH = 170.3 - 198.4 = -28.1 kcal/mol